## Conformers, calculated (isolated molecules, atoms numbered as in the SMILES, hydrogens last, from a machine-learned potential, ±0.1 kcal/mol)

### O=C(/C(=N/C1CCCC1)C1CCC1)n1ncnn1

conformer	shape	relative energy (kcal/mol)
1	O1-C2-C3-N4 -66°; C3-N4-C5-C6 137°; C2-C3-C10-C11 -113°; O1-C2-N14-N15 -5°	0.00
2	O1-C2-C3-N4 -66°; C3-N4-C5-C6 -114°; C2-C3-C10-C11 -112°; O1-C2-N14-N15 -4°	0.25
3	O1-C2-C3-N4 -129°; C3-N4-C5-C6 -141°; C2-C3-C10-C11 24°; O1-C2-N14-N15 -154°	0.32
4	O1-C2-C3-N4 -78°; C3-N4-C5-C6 103°; C2-C3-C10-C11 -99°; O1-C2-N14-N15 -1°	0.33
5	O1-C2-C3-N4 -74°; C3-N4-C5-C6 108°; C2-C3-C10-C11 -102°; O1-C2-N14-N15 179°	1.03

### O=C(/C(=N/O)c1cccnc1)c1csnc1C(F)(F)F

conformer	shape	relative energy (kcal/mol)
1	O1-C2-C3-N4 161°; C3-N4-O5-H21 -175°; C2-C3-C6-C7 -44°; O1-C2-C12-C13 -47°; N15-C16-C17-F18 -85°	0.00
2	O1-C2-C3-N4 -158°; C3-N4-O5-H21 175°; C2-C3-C6-C7 -138°; O1-C2-C12-C13 44°; N15-C16-C17-F18 -154°	0.24
3	O1-C2-C3-N4 -161°; C3-N4-O5-H21 179°; C2-C3-C6-C7 -131°; O1-C2-C12-C13 -140°; N15-C16-C17-F18 -18°	1.35